Conformers (computed, gas phase, atoms numbered as in the SMILES, hydrogens last, from a machine-learned potential, ±0.1 kcal/mol):

CC(=O)N/C=C\CCC#N

{"conformer": "1", "shape": "C1-C2-N4-C5 169°; C2-N4-C5-C6 175°; C5-C6-C7-C8 92°; C6-C7-C8-C9 -71°", "energy_above_the_lowest_kcal_per_mol": 0.00}
{"conformer": "2", "shape": "C1-C2-N4-C5 -179°; C2-N4-C5-C6 -180°; C5-C6-C7-C8 -112°; C6-C7-C8-C9 -180°", "energy_above_the_lowest_kcal_per_mol": 1.84}
{"conformer": "3", "shape": "C1-C2-N4-C5 -177°; C2-N4-C5-C6 179°; C5-C6-C7-C8 -114°; C6-C7-C8-C9 -61°", "energy_above_the_lowest_kcal_per_mol": 2.32}
{"conformer": "4", "shape": "C1-C2-N4-C5 -1°; C2-N4-C5-C6 -179°; C5-C6-C7-C8 -107°; C6-C7-C8-C9 -60°", "energy_above_the_lowest_kcal_per_mol": 3.17}
{"conformer": "5", "shape": "C1-C2-N4-C5 0°; C2-N4-C5-C6 176°; C5-C6-C7-C8 97°; C6-C7-C8-C9 179°", "energy_above_the_lowest_kcal_per_mol": 3.38}

CC(=O)N/C=C/CNC(C)=O

{"conformer": "1", "shape": "C1-C2-N4-C5 -179°; C2-N4-C5-C6 -178°; C5-C6-C7-N8 -116°; C6-C7-N8-C9 -78°; C7-N8-C9-C10 177°", "energy_above_the_lowest_kcal_per_mol": 0.00}
{"conformer": "2", "shape": "C1-C2-N4-C5 178°; C2-N4-C5-C6 179°; C5-C6-C7-N8 116°; C6-C7-N8-C9 79°; C7-N8-C9-C10 -177°", "energy_above_the_lowest_kcal_per_mol": 0.01}
{"conformer": "3", "shape": "C1-C2-N4-C5 178°; C2-N4-C5-C6 -177°; C5-C6-C7-N8 -117°; C6-C7-N8-C9 -77°; C7-N8-C9-C10 174°", "energy_above_the_lowest_kcal_per_mol": 0.05}
{"conformer": "4", "shape": "C1-C2-N4-C5 -179°; C2-N4-C5-C6 177°; C5-C6-C7-N8 4°; C6-C7-N8-C9 -97°; C7-N8-C9-C10 174°", "energy_above_the_lowest_kcal_per_mol": 0.94}
{"conformer": "5", "shape": "C1-C2-N4-C5 178°; C2-N4-C5-C6 0°; C5-C6-C7-N8 -100°; C6-C7-N8-C9 80°; C7-N8-C9-C10 -173°", "energy_above_the_lowest_kcal_per_mol": 1.54}

CC(=O)N/C=C\CNC(C)=O

{"conformer": "1", "shape": "C1-C2-N4-C5 178°; C2-N4-C5-C6 177°; C5-C6-C7-N8 84°; C6-C7-N8-C9 -94°; C7-N8-C9-C10 178°; hydrogen bond N4-H···O11 1.88 Å", "energy_above_the_lowest_kcal_per_mol": 0.00}
{"conformer": "2", "shape": "C1-C2-N4-C5 -177°; C2-N4-C5-C6 -176°; C5-C6-C7-N8 -85°; C6-C7-N8-C9 94°; C7-N8-C9-C10 -178°; hydrogen bond N4-H···O11 1.88 Å", "energy_above_the_lowest_kcal_per_mol": 0.03}
{"conformer": "3", "shape": "C1-C2-N4-C5 179°; C2-N4-C5-C6 177°; C5-C6-C7-N8 -116°; C6-C7-N8-C9 -165°; C7-N8-C9-C10 179°", "energy_above_the_lowest_kcal_per_mol": 6.72}
{"conformer": "4", "shape": "C1-C2-N4-C5 -179°; C2-N4-C5-C6 -180°; C5-C6-C7-N8 -103°; C6-C7-N8-C9 -174°; C7-N8-C9-C10 -179°", "energy_above_the_lowest_kcal_per_mol": 6.91}

CC(=O)N/C=C/COc1ccccc1

{"conformer": "1", "shape": "C1-C2-N4-C5 178°; C2-N4-C5-C6 179°; C5-C6-C7-O8 -120°; C6-C7-O8-C9 -176°; C7-O8-C9-C10 175°", "energy_above_the_lowest_kcal_per_mol": 0.00}
{"conformer": "2", "shape": "C1-C2-N4-C5 178°; C2-N4-C5-C6 -178°; C5-C6-C7-O8 -129°; C6-C7-O8-C9 76°; C7-O8-C9-C10 -178°", "energy_above_the_lowest_kcal_per_mol": 0.33}
{"conformer": "3", "shape": "C1-C2-N4-C5 -178°; C2-N4-C5-C6 178°; C5-C6-C7-O8 -117°; C6-C7-O8-C9 -77°; C7-O8-C9-C10 179°", "energy_above_the_lowest_kcal_per_mol": 0.79}
{"conformer": "4", "shape": "C1-C2-N4-C5 -178°; C2-N4-C5-C6 179°; C5-C6-C7-O8 0°; C6-C7-O8-C9 -179°; C7-O8-C9-C10 0°", "energy_above_the_lowest_kcal_per_mol": 0.98}
{"conformer": "5", "shape": "C1-C2-N4-C5 177°; C2-N4-C5-C6 1°; C5-C6-C7-O8 1°; C6-C7-O8-C9 -179°; C7-O8-C9-C10 180°", "energy_above_the_lowest_kcal_per_mol": 1.66}

CC(=O)N/C=C\COc1ccccc1

{"conformer": "1", "shape": "C1-C2-N4-C5 179°; C2-N4-C5-C6 -175°; C5-C6-C7-O8 20°; C6-C7-O8-C9 75°; C7-O8-C9-C10 -4°", "energy_above_the_lowest_kcal_per_mol": 0.00}
{"conformer": "2", "shape": "C1-C2-N4-C5 178°; C2-N4-C5-C6 -180°; C5-C6-C7-O8 1°; C6-C7-O8-C9 -180°; C7-O8-C9-C10 -1°", "energy_above_the_lowest_kcal_per_mol": 0.56}
{"conformer": "3", "shape": "C1-C2-N4-C5 179°; C2-N4-C5-C6 178°; C5-C6-C7-O8 19°; C6-C7-O8-C9 -179°; C7-O8-C9-C10 2°", "energy_above_the_lowest_kcal_per_mol": 0.57}
{"conformer": "4", "shape": "C1-C2-N4-C5 1°; C2-N4-C5-C6 -179°; C5-C6-C7-O8 -11°; C6-C7-O8-C9 179°; C7-O8-C9-C10 -179°", "energy_above_the_lowest_kcal_per_mol": 2.59}
{"conformer": "5", "shape": "C1-C2-N4-C5 179°; C2-N4-C5-C6 -179°; C5-C6-C7-O8 -118°; C6-C7-O8-C9 -177°; C7-O8-C9-C10 -4°", "energy_above_the_lowest_kcal_per_mol": 3.01}

CC(=O)N/C=C/Cc1ccc(Cl)cc1

{"conformer": "1", "shape": "C1-C2-N4-C5 -179°; C2-N4-C5-C6 177°; C5-C6-C7-C8 118°; C6-C7-C8-C9 120°", "energy_above_the_lowest_kcal_per_mol": 0.00}
{"conformer": "2", "shape": "C1-C2-N4-C5 177°; C2-N4-C5-C6 -180°; C5-C6-C7-C8 -117°; C6-C7-C8-C9 57°", "energy_above_the_lowest_kcal_per_mol": 0.01}
{"conformer": "3", "shape": "C1-C2-N4-C5 -178°; C2-N4-C5-C6 179°; C5-C6-C7-C8 -1°; C6-C7-C8-C9 -89°", "energy_above_the_lowest_kcal_per_mol": 0.52}
{"conformer": "4", "shape": "C1-C2-N4-C5 0°; C2-N4-C5-C6 180°; C5-C6-C7-C8 0°; C6-C7-C8-C9 -89°", "energy_above_the_lowest_kcal_per_mol": 1.06}